One bond to hydrogen stretched or pressed: calculated positions (Å) and forces (eV/Å, ±0.009); atoms in the order of the SMILES, hydrogens last

molecule	bond	relaxed length (Å)	length (Å)	force on H, away from its neighbour (eV/Å)	energy above the relaxed shape (eV)
O=C(O)[C@H]1C[C@H]1/C=C\c1ccccc1	C4–H16	1.078	0.991	3.963	0.158
C[S@](=O)[C@@H](O)CC(=O)CCCO	C1–H13	1.086	1.413	-4.615	1.012
CS(=O)(=O)C/C(O)=C/[SiH3]	C1–H11	1.085	1.412	-4.662	1.024

O=C(O)[C@H]1C[C@H]1/C=C\c1ccccc1

atom	x (Å)	y (Å)	z (Å)	Fx (eV/Å)	Fy (eV/Å)	Fz (eV/Å)
O1	-1.530	3.497	-0.462	0.019	0.006	-0.034
C2	-0.473	3.134	-0.915	-0.065	-0.024	0.116
O3	-0.182	3.215	-2.231	0.007	0.006	-0.013
C4	0.641	2.540	-0.150	-3.390	0.257	1.812
C5	0.647	2.722	1.341	-0.006	-0.022	0.003
C6	0.316	1.374	0.793	-0.022	0.005	0.029
C7	-1.055	0.840	0.907	0.018	-0.044	-0.007
C8	-1.408	-0.438	0.696	-0.031	0.041	0.011
C9	-0.543	-1.531	0.228	-0.014	0.000	0.020
C10	-0.718	-2.816	0.753	0.029	-0.012	-0.032
C11	0.077	-3.875	0.331	-0.001	0.048	-0.010
C12	1.054	-3.670	-0.638	0.009	-0.033	-0.008
C13	1.221	-2.403	-1.187	-0.003	0.007	0.008
C14	0.429	-1.344	-0.760	0.025	0.001	-0.032
H15	-0.963	3.595	-2.653	0.009	0.000	-0.001
H16	1.505	2.485	-0.633	3.465	-0.236	-1.908
H17	-0.175	3.299	1.738	-0.016	0.005	0.012
H18	1.605	2.864	1.815	-0.005	0.002	-0.007
H19	1.104	0.635	0.828	-0.002	0.011	-0.006
H20	-1.818	1.538	1.222	-0.006	0.003	0.001
H21	-2.435	-0.712	0.909	0.023	0.001	-0.002
H22	-1.480	-2.979	1.502	-0.023	-0.003	0.025
H23	-0.069	-4.857	0.755	-0.001	-0.025	0.008
H24	1.669	-4.493	-0.973	-0.011	0.018	0.011
H25	1.963	-2.241	-1.957	-0.001	0.000	-0.002
H26	0.544	-0.370	-1.218	-0.006	-0.012	0.009

C[S@](=O)[C@@H](O)CC(=O)CCCO

atom	x (Å)	y (Å)	z (Å)	Fx (eV/Å)	Fy (eV/Å)	Fz (eV/Å)
C1	-0.176	2.734	-0.950	-2.462	0.731	-2.851
S2	0.923	1.495	-1.622	-0.234	0.018	-0.206
O3	0.132	0.223	-1.699	0.068	0.032	0.013
C4	2.070	1.293	-0.126	-0.015	-0.013	0.023
O5	1.835	2.188	0.907	0.001	0.040	-0.002
C6	1.965	-0.167	0.293	0.025	-0.014	-0.002
C7	0.583	-0.500	0.826	0.018	-0.004	-0.003
O8	-0.016	0.321	1.503	-0.006	0.016	0.001
C9	0.044	-1.876	0.565	-0.030	0.008	-0.007
C10	-1.436	-2.034	0.875	-0.016	-0.002	-0.005
C11	-2.324	-1.209	-0.049	0.013	0.006	-0.005
O12	-2.110	-1.514	-1.414	0.005	0.004	0.003
H13	-1.112	3.011	-1.971	3.049	-0.918	3.341
H14	-0.674	2.333	-0.071	-0.235	0.025	-0.155
H15	0.398	3.623	-0.701	-0.152	0.093	-0.188
H16	3.057	1.512	-0.532	-0.013	0.003	-0.007
H17	1.089	1.820	1.409	-0.016	-0.017	0.030
H18	2.683	-0.323	1.102	-0.011	-0.002	-0.002
H19	2.226	-0.830	-0.529	-0.005	0.007	0.010
H20	0.645	-2.563	1.170	0.019	-0.011	0.012
H21	0.248	-2.127	-0.476	0.002	0.006	-0.003
H22	-1.636	-1.744	1.908	0.001	0.000	0.004
H23	-1.700	-3.086	0.766	0.008	0.004	-0.001
H24	-2.165	-0.145	0.135	-0.005	-0.009	0.001
H25	-3.368	-1.432	0.169	-0.005	0.000	0.002
H26	-1.401	-0.939	-1.725	-0.007	-0.003	-0.003

CS(=O)(=O)C/C(O)=C/[SiH3]

atom	x (Å)	y (Å)	z (Å)	Fx (eV/Å)	Fy (eV/Å)	Fz (eV/Å)
C1	0.735	0.212	2.262	-3.199	-1.942	-1.119
S2	1.972	0.031	1.020	-0.249	-0.233	-0.145
O3	2.165	-1.381	0.789	0.059	0.058	0.003
O4	3.093	0.853	1.356	-0.043	0.014	0.058
C5	1.213	0.676	-0.458	0.009	-0.010	0.022
C6	-0.039	-0.057	-0.845	0.031	0.002	-0.009
O7	0.077	-1.397	-1.021	-0.022	0.003	-0.007
C8	-1.215	0.547	-1.058	-0.034	-0.022	-0.023
Si9	-2.728	-0.413	-1.543	0.011	0.032	-0.014
H10	0.532	1.270	2.407	-0.228	-0.072	-0.069
H11	-0.425	-0.490	1.868	3.830	2.326	1.286
H12	1.160	-0.220	3.164	-0.184	-0.165	-0.007
H13	1.024	1.734	-0.304	-0.006	0.016	-0.005
H14	1.999	0.552	-1.206	0.002	0.000	-0.006
H15	0.865	-1.720	-0.558	0.017	-0.002	0.014
H16	-1.241	1.623	-0.948	0.001	0.013	0.008
H17	-3.860	0.531	-1.640	0.006	-0.009	0.003
H18	-3.044	-1.434	-0.526	-0.002	-0.005	0.008
H19	-2.551	-1.078	-2.847	-0.001	-0.003	0.003